# Enthalpies of homolysis, computed (isolated molecules, 298.15 K, some bonds left out, ±0.02 eV)

## O=C(C=CC(O)c1ccncc1)C(F)F

bond	radicals formed	enthalpy of homolysis (eV)
C-H	O=C(C=CC(O)c1[c]cncc1)C(F)F + [H]	4.894
C-H	O=C([C]=CC(O)c1ccncc1)C(F)F + [H]	4.749
C-H	O=C(C=[C]C(O)c1ccncc1)C(F)F + [H]	4.684
O-H	[O]C(C=CC(=O)C(F)F)c1ccncc1 + [H]	4.665
C-H	O=C(C=CC(O)c1c[c]ncc1)C(F)F + [H]	4.644
C-F	O=C([CH]F)C=CC(O)c1ccncc1 + [F]	4.635
C-C	O=[C]C(F)F + [CH]=CC(O)c1ccncc1	4.287
C-H	O=C(C=CC(O)c1ccncc1)[C](F)F + [H]	4.030
C-C	[CH]=CC(=O)C(F)F + O[CH]c1ccncc1	3.703
C-C	O=[C]C=CC(O)c1ccncc1 + F[CH]F	3.537
C-O	O=C(C=C[CH]c1ccncc1)C(F)F + [OH]	3.011
C-C	O=C(C=C[CH]O)C(F)F + [c]1ccncc1	3.004
C-H	O=C(C=C[C](O)c1ccncc1)C(F)F + [H]	2.702

## O=C(O)CC1CC1C1CO1

bond	radicals formed	enthalpy of homolysis (eV)
O-H	[O]C(=O)CC1CC1C1CO1 + [H]	4.758
C-O	O=[C]CC1CC1C1CO1 + [OH]	4.752
C-H	O=C(O)CC1[CH]C1C1CO1 + [H]	4.745
C-C	O=C(O)CC1[CH]C1 + [CH]1CO1	4.645
C-H	O=C(O)C[C]1CC1C1CO1 + [H]	4.644
C-H	O=C(O)CC1C[C]1C1CO1 + [H]	4.579
C-H	O=C(O)CC1CC1C1[CH]O1 + [H]	4.556
C-H	O=C(O)CC1CC1[C]1CO1 + [H]	4.416
C-C	[CH2]C(=O)O + [CH]1CC1C1CO1	4.182
C-C	O=[C]O + [CH2]C1CC1C1CO1	3.946
C-H	O=C(O)[CH]C1CC1C1CO1 + [H]	3.939

## CC(=O)OCc1ccc(Cl)cc1

bond	radicals formed	enthalpy of homolysis (eV)
C-H	CC(=O)OCc1c[c]c(Cl)cc1 + [H]	4.967
C-H	CC(=O)OCc1[c]cc(Cl)cc1 + [H]	4.901
C-C	[CH2]OC(C)=O + Clc1cc[c]cc1	4.445
C-O	C[C]=O + [O]Cc1ccc(Cl)cc1	4.338
C-H	[CH2]C(=O)OCc1ccc(Cl)cc1 + [H]	4.276
C-Cl	CC(=O)OCc1cc[c]cc1 + [Cl]	4.208
C-C	[CH3] + O=[C]OCc1ccc(Cl)cc1	4.094
C-H	CC(=O)O[CH]c1ccc(Cl)cc1 + [H]	3.733
C-O	CC([O])=O + [CH2]c1ccc(Cl)cc1	3.289

## COc1ccc(C=CCS)cc1

bond	radicals formed	enthalpy of homolysis (eV)
C-C	COc1cc[c]cc1 + [CH]=CCS	5.125
C-H	COc1c[c]c(C=CCS)cc1 + [H]	4.886
C-H	COc1[c]cc(C=CCS)cc1 + [H]	4.885
C-H	COc1ccc(C=[C]CS)cc1 + [H]	4.686
C-H	COc1ccc([C]=CCS)cc1 + [H]	4.527
C-O	C[O] + SCC=Cc1cc[c]cc1	4.432
C-H	[CH2]Oc1ccc(C=CCS)cc1 + [H]	4.233
C-C	[CH]=Cc1ccc(OC)cc1 + [CH2]S	4.134
S-H	COc1ccc(C=CC[S])cc1 + [H]	3.802
C-H	COc1ccc(C=C[CH]S)cc1 + [H]	3.435
C-O	[CH3] + [O]c1ccc(C=CCS)cc1	2.669
C-S	[CH2]C=Cc1ccc(OC)cc1 + [SH]	2.434

## CCC1CCC(=O)C(Cl)C1

bond	radicals formed	enthalpy of homolysis (eV)
C-H	[CH2]CC1CCC(=O)C(Cl)C1 + [H]	4.378
C-H	C[CH]C1CCC(=O)C(Cl)C1 + [H]	4.285
C-H	CCC1[CH]CC(=O)C(Cl)C1 + [H]	4.283
C-H	CC[C]1CCC(=O)C(Cl)C1 + [H]	4.248
C-H	CCC1[CH]C(Cl)C(=O)CC1 + [H]	4.232
C-H	CCC1C[CH]C(=O)C(Cl)C1 + [H]	3.986
C-C	[CH3] + [CH2]C1CCC(=O)C(Cl)C1	3.883
C-C	[CH2]C + O=C1CC[CH]CC1Cl	3.838
C-H	CCC1CCC(=O)[C](Cl)C1 + [H]	3.804
C-Cl	CCC1C[CH]C(=O)CC1 + [Cl]	3.249

## Cc1coc(C2CC2)n1

bond	radicals formed	enthalpy of homolysis (eV)
C-C	Cc1co[c]n1 + [CH]1CC1	5.308
C-H	Cc1[c]oc(C2CC2)n1 + [H]	5.261
C-C	[CH3] + [c]1coc(C2CC2)n1	4.829
C-H	Cc1coc(C2[CH]C2)n1 + [H]	4.726
C-H	Cc1coc([C]2CC2)n1 + [H]	4.352
C-H	[CH2]c1coc(C2CC2)n1 + [H]	3.935

## CC(=O)NCC(=O)CC(C)C

bond	radicals formed	enthalpy of homolysis (eV)
N-H	CC(=O)[N]CC(=O)CC(C)C + [H]	4.758
C-H	[CH2]C(C)CC(=O)CNC(C)=O + [H]	4.417
C-H	[CH2]C(=O)NCC(=O)CC(C)C + [H]	4.271
C-N	C[C]=O + CC(C)CC(=O)C[NH]	4.227
C-H	C[C](C)CC(=O)CNC(C)=O + [H]	4.195
C-H	CC(=O)NCC(=O)[CH]C(C)C + [H]	3.984
C-N	CC([NH])=O + [CH2]C(=O)CC(C)C	3.971
C-C	[CH3] + CC(C)CC(=O)CN[C]=O	3.863
C-C	C[CH]CC(=O)CNC(C)=O + [CH3]	3.834
C-C	CC(=O)NC[C]=O + [CH2]C(C)C	3.778
C-C	[CH2]C(=O)CNC(C)=O + C[CH]C	3.579
C-H	CC(=O)N[CH]C(=O)CC(C)C + [H]	3.526
C-C	[CH2]NC(C)=O + CC(C)C[C]=O	3.419

## O=C(O)C1C(=O)NC(=O)C1c1cccs1

bond	radicals formed	enthalpy of homolysis (eV)
C-H	O=C(O)C1C(=O)NC(=O)C1c1cc[c]s1 + [H]	5.115
C-H	O=C(O)C1C(=O)NC(=O)C1c1c[c]cs1 + [H]	5.024
C-H	O=C(O)C1C(=O)NC(=O)C1c1[c]ccs1 + [H]	5.015
O-H	[O]C(=O)C1C(=O)NC(=O)C1c1cccs1 + [H]	4.865
C-O	O=[C]C1C(=O)NC(=O)C1c1cccs1 + [OH]	4.823
C-C	O=C1[CH]C(C(=O)O)C(=O)N1 + [c]1cccs1	4.440
C-H	O=C(O)[C]1C(=O)NC(=O)C1c1cccs1 + [H]	3.946
C-C	O=[C]O + O=C1[CH]C(c2cccs2)C(=O)N1	3.698
C-H	O=C1NC(=O)C(C(=O)O)[C]1c1cccs1 + [H]	3.419